## Bonds broken and formed, calculated (isolated molecules, 298.15 K, bond dissociation enthalpies in kcal/mol, ±0.5 kcal/mol)

Fc1cc(S)ccn1 + ammonia (N) → NF + Sc1ccncc1: ΔH 56.3 kcal/mol
  broken: F-C in Fc1cc(S)ccn1 126.1, N-H in ammonia (N) 107.2
  formed: F-N in NF 69.7, C-H in Sc1ccncc1 107.3